Electron affinities of radicals, calculated (gas phase, 298.15 K, ±0.02 eV):

radical,anion,electron affinity (eV)
CSCC([O])CO,CSCC([O-])CO,2.788
CSCC(O)C[O],CSCC(O)C[O-],2.603
CSCCC[O],CSCCC[O-],2.130
C[Si](C)(C)C(C[O])Cc1ccc([N+](=O)[O-])cc1,C[Si](C)(C)C(C[O-])Cc1ccc([N+](=O)[O-])cc1,2.678
C[Si](C)(C)CC(CO)B([O])O,C[Si](C)(C)CC(CO)B([O-])O,3.625
Cc1ccc(C(C[O])CO)cc1,Cc1ccc(C(C[O-])CO)cc1,2.741
Cc1ccc(CC(C[O])C(C)C)cc1,Cc1ccc(CC(C[O-])C(C)C)cc1,2.124